Bonds broken and formed (calculated, gas phase, 298.15 K, bond dissociation enthalpies in kJ/mol, ±3 kJ/mol)

CC(C)c1cccc(CC[N+](=O)[O-])c1 + bromine, BrBr -> bromomethane, CBr + CC(Br)c1cccc(CC[N+](=O)[O-])c1: ΔH -27 kJ/mol
  broken: C-C in CC(C)c1cccc(CC[N+](=O)[O-])c1 324, Br-Br in bromine, BrBr 192
  formed: C-Br in bromomethane, CBr 294, C-Br in CC(Br)c1cccc(CC[N+](=O)[O-])c1 249

CCCCc1cccc(C#N)c1 + hydrogen bromide, Br -> N#Cc1cccc(Br)c1 + butane, CCCC: ΔH 35 kJ/mol
  broken: C-C in CCCCc1cccc(C#N)c1 435, Br-H in hydrogen bromide, Br 365
  formed: C-Br in N#Cc1cccc(Br)c1 341, C-H in butane, CCCC 424

CCCCc1cccc(C(=O)O)c1 + chloromethane, CCl -> CC(C)CCc1cccc(C(=O)O)c1 + hydrogen chloride, Cl: ΔH -37 kJ/mol
  broken: C-H in CCCCc1cccc(C(=O)O)c1 413, C-Cl in chloromethane, CCl 350
  formed: C-C in CC(C)CCc1cccc(C(=O)O)c1 369, H-Cl in hydrogen chloride, Cl 431

CCCCc1cccc(C(=O)OC)c1 + methane, C -> CCc1cccc(C(=O)OC)c1 + propane, CCC: ΔH 13 kJ/mol
  broken: C-C in CCCCc1cccc(C(=O)OC)c1 325, C-H in methane, C 438
  formed: C-C in CCc1cccc(C(=O)OC)c1 326, C-H in propane, CCC 424

CCCCc1cccc(C(N)=O)c1 + water, O -> methanol, CO + CCCc1cccc(C(N)=O)c1: ΔH 62 kJ/mol
  broken: C-C in CCCCc1cccc(C(N)=O)c1 375, O-H in water, O 496
  formed: C-O in methanol, CO 384, C-H in CCCc1cccc(C(N)=O)c1 425

CCCCc1cccc(NC(C)=O)c1 + bromine, BrBr -> CC(=O)Nc1cccc(CCCBr)c1 + bromomethane, CBr: ΔH -31 kJ/mol
  broken: C-C in CCCCc1cccc(NC(C)=O)c1 375, Br-Br in bromine, BrBr 192
  formed: C-Br in CC(=O)Nc1cccc(CCCBr)c1 304, C-Br in bromomethane, CBr 294

CCCCc1cccc(O)c1 + hydrogen bromide, Br -> Oc1cccc(CCCCBr)c1 + hydrogen, [H][H]: ΔH 54 kJ/mol
  broken: C-H in CCCCc1cccc(O)c1 424, Br-H in hydrogen bromide, Br 365
  formed: C-Br in Oc1cccc(CCCCBr)c1 300, H-H in hydrogen, [H][H] 435

CCCCc1cccc(OC(C)=O)c1 + hydrogen chloride, Cl -> CCCCCl + phenyl acetate, CC(=O)Oc1ccccc1: ΔH 35 kJ/mol
  broken: C-C in CCCCc1cccc(OC(C)=O)c1 432, Cl-H in hydrogen chloride, Cl 431
  formed: C-Cl in CCCCCl 356, C-H in phenyl acetate, CC(=O)Oc1ccccc1 472